**Effects of one substituent (calculated, gas phase, 298.15 K, from a machine-learned potential, ±0.6 kcal/mol)**

**Bond dissociation enthalpy**

substituent	molecule	product	bond dissociation enthalpy (kcal/mol)
difluoromethyl	CC(C)(C)CC(=O)SCC(F)F	CC(C)(C)[CH]C(=O)SCC(F)F + [H]	93.3
H	CSC(=O)CC(C)(C)C	CSC(=O)[CH]C(C)(C)C + [H]	93.3
methyl	CCSC(=O)CC(C)(C)C	CCSC(=O)[CH]C(C)(C)C + [H]	93.3
methylsulfinyl	CS(=O)CSC(=O)CC(C)(C)C	CS(=O)CSC(=O)[CH]C(C)(C)C + [H]	93.7
4-methylphenyl	Cc1ccc(CSC(=O)CC(C)(C)C)cc1	Cc1ccc(CSC(=O)[CH]C(C)(C)C)cc1 + [H]	93.8
carboxy	CC(C)(C)CC(=O)SCC(=O)O	CC(C)(C)[CH]C(=O)SCC(=O)O + [H]	94.1
4-methoxyphenyl	COc1ccc(CSC(=O)CC(C)(C)C)cc1	COc1ccc(CSC(=O)[CH]C(C)(C)C)cc1 + [H]	94.8

substituent	molecule	product	bond dissociation enthalpy (kcal/mol)
4-cyanophenyl	N#Cc1ccc(CCc2ccc(C#N)cc2)cc1	N#Cc1ccc([CH]Cc2ccc(C#N)cc2)cc1 + [H]	88.7
propynyl	CC#CCCc1ccc(C#N)cc1	CC#C[CH]Cc1ccc(C#N)cc1 + [H]	89.1
ethynyl	C#CCCc1ccc(C#N)cc1	C#C[CH]Cc1ccc(C#N)cc1 + [H]	89.5
dimethylamino	CN(C)CCc1ccc(C#N)cc1	CN(C)[CH]Cc1ccc(C#N)cc1 + [H]	91.4
amino	N#Cc1ccc(CCN)cc1	N#Cc1ccc(C[CH]N)cc1 + [H]	92.0
methoxycarbonyl	COC(=O)CCc1ccc(C#N)cc1	COC(=O)[CH]Cc1ccc(C#N)cc1 + [H]	94.6
carbamoyl	N#Cc1ccc(CCC(N)=O)cc1	N#Cc1ccc(C[CH]C(N)=O)cc1 + [H]	94.8
isopropyl	CC(C)CCc1ccc(C#N)cc1	CC(C)[CH]Cc1ccc(C#N)cc1 + [H]	99.3
methoxymethyl	COCCCc1ccc(C#N)cc1	COC[CH]Cc1ccc(C#N)cc1 + [H]	100.5
H	CCc1ccc(C#N)cc1	[CH2]Cc1ccc(C#N)cc1 + [H]	101.9

**Hydrolysis of the C(=O)-N bond with O**

substituent	molecule	product	reaction enthalpy (kcal/mol)
carboxymethyl	O=CN(CCC(=O)O)CC(F)(F)F	O=C(O)CCNCC(F)(F)F + O=CO	5.4
hydroxy	O=CN(CO)CC(F)(F)F	O=CO + OCNCC(F)(F)F	6.2
hydroxymethyl	O=CN(CCO)CC(F)(F)F	O=CO + OCCNCC(F)(F)F	6.4
silyl	O=CN(C[SiH3])CC(F)(F)F	FC(F)(F)CNC[SiH3] + O=CO	6.5
4-cyanophenyl	N#Cc1ccc(CN(C=O)CC(F)(F)F)cc1	N#Cc1ccc(CNCC(F)(F)F)cc1 + O=CO	6.5
oxiranyl	O=CN(CC1CO1)CC(F)(F)F	FC(F)(F)CNCC1CO1 + O=CO	7.2
H	CN(C=O)CC(F)(F)F	CNCC(F)(F)F + O=CO	7.3
2-hydroxyethyl	O=CN(CCCO)CC(F)(F)F	O=CO + OCCCNCC(F)(F)F	8.6